Enthalpies of isomers, computed (isolated molecules, 298.15 K, ±0.4 kcal/mol)

**C6H7F2NS**

isomer: ΔH relative to the lowest isomer listed (kcal/mol)
N#C[C@H]1CCS[C@@H]1C(F)F: 0.0
N#C[C@H]1SCC[C@H]1C(F)F: 1.0
NCc1ccc(C(F)F)s1: 4.6
NCc1ccsc1C(F)F: 4.8

**C19H25BrN4**

N#CC[C@H](C1CCCCCC1)[C@@H](C#N)Cc1ccc(NN)cc1Br: 0.0
N#CC[C@H](C1CCCCCC1)[C@H](C#N)Cc1ccc(NN)cc1Br: 2.1